Geometry and vibrations, computed (isolated molecules, Å, at the energy minimum)

CN(C)[C@H](F)C[Si](C)(C)C, C7H18FNSi

28
C7H18FNSi
H -3.2993 -0.1069 -1.4739
H -0.3618 -2.0916 -0.8547
C -1.1720 -1.6514 -1.4288
C 1.1652 0.0667 -0.7175
H 0.6218 2.6911 1.1017
H 3.2043 -0.6881 1.6543
H 0.4515 -2.1538 1.6523
H 1.4565 -0.9514 -0.9839
F 0.2741 0.3618 -2.9002
C 2.6655 0.2280 1.9024
C -2.3988 0.3574 -1.8719
Si 0.9539 0.2275 1.1507
H 0.0344 2.0001 2.6119
H 2.6150 0.2978 2.9902
H -0.9258 1.8382 1.1421
H -0.2402 1.5515 -1.3805
H -1.0341 -1.2143 1.4595
C 0.0921 1.8404 1.5340
H -2.3772 0.2062 -2.9565
H -2.4449 1.4264 -1.6705
H -2.1045 -2.0952 -1.0844
C -0.0422 0.4879 -1.5165
H -1.0358 -1.9025 -2.4859
C -0.0230 -1.1942 1.8648
H 1.9960 0.7074 -1.0225
N -1.2361 -0.2135 -1.2073
H 3.2578 1.0701 1.5412
H -0.0926 -1.0957 2.9497

Frequencies (harmonic, cm-1): 43, 82, 92, 125, 157, 165, 180, 191, 198, 207, 212, 218, 226, 248, 270, 337, 358, 422, 534, 598, 622, 676, 682, 702, 706, 726, 776, 790, 845, 858, 884, 898, 912, 1019, 1074, 1120, 1146, 1158, 1194, 1214, 1274, 1283, 1286, 1294, 1342, 1371, 1432, 1442, 1458, 1460, 1463, 1465, 1470, 1475, 1480, 1484, 1494, 1510, 1514, 1530, 3001, 3006, 3025, 3025, 3027, 3043, 3071, 3086, 3093, 3096, 3104, 3106, 3108, 3110, 3112, 3124, 3125, 3146
Zero-point energy: 6.621 eV
Entropy at 298.15 K (vibrations below 60 cm^-1 counted as 60): 493.4 J/(mol K)
Rotational constants (GHz): 1.648, 0.677, 0.634

Clc1ccc(C2CCC2)cc1, C10H11Cl

22
C10H11Cl
H -3.1083 2.3565 0.6993
H 0.3750 -0.0566 -1.8407
C 2.2457 -1.8664 0.7784
H -1.4837 0.9144 1.8879
H 0.1640 -2.7811 0.9073
C -0.3829 0.4669 -1.2723
C -1.2890 1.2728 -1.9479
H -1.2451 1.3813 -3.0215
C -2.2649 1.9472 -1.2250
C -0.4347 0.3214 0.1161
H 2.2720 -0.0202 -0.3907
H 0.6303 -2.1196 -0.6722
H 2.9832 -2.3591 0.1498
C -1.4260 1.0120 0.8116
Cl -3.4006 2.9542 -2.0606
C 0.5462 -0.5457 0.8406
C 0.7557 -2.0187 0.4058
H 2.4198 -2.1424 1.8172
C -2.3431 1.8248 0.1536
H 0.3295 -0.5198 1.9102
C 2.0683 -0.3404 0.6309
H 2.5886 0.3186 1.3224

Frequencies (harmonic, cm-1): 41, 82, 106, 199, 220, 280, 336, 377, 416, 479, 530, 561, 643, 696, 726, 768, 791, 840, 840, 898, 925, 937, 947, 966, 982, 1023, 1034, 1042, 1107, 1121, 1141, 1197, 1204, 1229, 1252, 1254, 1261, 1272, 1286, 1307, 1324, 1385, 1444, 1485, 1493, 1518, 1533, 1620, 1646, 3052, 3061, 3065, 3070, 3118, 3123, 3136, 3177, 3177, 3209, 3211
Zero-point energy: 4.969 eV
Entropy at 298.15 K (vibrations below 60 cm^-1 counted as 60): 408.3 J/(mol K)
Rotational constants (GHz): 3.532, 0.411, 0.390

COC[C@](O)(CO)Oc1oncc1F, C7H10FNO5

24
C7H10FNO5
F -3.2765 -1.1668 0.2532
C -3.0396 -0.0471 -1.9217
O 2.4567 0.3249 -0.1567
C 2.4058 -0.2333 -1.4595
C 0.2940 0.3508 0.9492
O -0.6976 1.2308 1.3151
H 1.6992 1.9198 0.8303
H 0.8902 1.5750 -0.7067
C -2.5681 -0.5892 -0.7104
O -0.2252 -0.8689 2.9444
O -0.2710 -0.7342 0.1241
H 2.2336 0.5450 -2.2060
O -0.8978 0.2393 -1.8696
H -4.0451 -0.0002 -2.3029
H 1.6229 -0.9857 -1.5477
H 1.5030 -1.1976 1.8142
H 1.4154 0.2981 2.7647
C -1.2302 -0.3853 -0.7252
H -1.1512 0.8350 2.0724
H -0.6342 -1.5995 2.4732
N -2.0545 0.4563 -2.6239
C 1.3484 1.1220 0.1753
H 3.3737 -0.6932 -1.6348
C 0.8480 -0.3961 2.1489

Frequencies (harmonic, cm-1): 4, 49, 62, 89, 105, 132, 157, 208, 228, 264, 287, 306, 362, 369, 405, 412, 492, 511, 551, 619, 630, 644, 656, 691, 773, 830, 883, 886, 924, 942, 949, 979, 1080, 1086, 1117, 1174, 1183, 1188, 1211, 1216, 1244, 1268, 1306, 1332, 1365, 1401, 1422, 1441, 1461, 1483, 1498, 1499, 1502, 1520, 1530, 1747, 3025, 3045, 3084, 3100, 3105, 3145, 3147, 3263, 3722, 3826
Zero-point energy: 4.968 eV
Entropy at 298.15 K (vibrations below 60 cm^-1 counted as 60): 491.6 J/(mol K)
Rotational constants (GHz): 0.936, 0.589, 0.415